# Vibrations (calculated, isolated molecules, harmonic)

## CO[P@](C)(=O)OCc1ccccc1, C9H13O3P

Frequencies (harmonic, cm-1): 22, 48, 62, 91, 130, 160, 178, 195, 203, 226, 289, 340, 347, 400, 410, 472, 492, 520, 606, 628, 710, 724, 769, 814, 832, 835, 864, 912, 937, 943, 991, 992, 1009, 1020, 1046, 1055, 1104, 1109, 1174, 1188, 1200, 1217, 1248, 1280, 1285, 1340, 1348, 1367, 1410, 1465, 1467, 1482, 1491, 1504, 1509, 1514, 1535, 1635, 1655, 3051, 3064, 3079, 3136, 3139, 3160, 3162, 3164, 3174, 3183, 3192, 3200, 3208
Zero-point energy: 132.5 kcal/mol
Entropy at 298.15 K (vibrations below 60 cm^-1 counted as 60): 484.3 J/(mol K)
Rotational constants (GHz): 1.448, 0.472, 0.445

## CO[P@](C)(=O)OCc1cccs1, C7H11O3PS

Frequencies (harmonic, cm-1): 32, 54, 67, 93, 135, 159, 179, 192, 203, 232, 290, 310, 358, 406, 475, 498, 530, 571, 639, 698, 719, 727, 763, 807, 831, 862, 875, 912, 926, 937, 989, 1041, 1067, 1099, 1104, 1187, 1205, 1216, 1259, 1283, 1317, 1348, 1396, 1408, 1465, 1466, 1474, 1482, 1497, 1508, 1512, 1579, 3052, 3063, 3082, 3137, 3140, 3160, 3162, 3164, 3215, 3228, 3254
Zero-point energy: 111.6 kcal/mol
Entropy at 298.15 K (vibrations below 60 cm^-1 counted as 60): 479.3 J/(mol K)
Rotational constants (GHz): 1.464, 0.485, 0.458

## CC(=O)CP(C)(C)=O, C5H11O2P

Frequencies (harmonic, cm-1): 44, 88, 133, 167, 172, 195, 217, 227, 276, 344, 363, 397, 509, 574, 686, 729, 750, 803, 821, 866, 893, 921, 956, 991, 1044, 1136, 1203, 1246, 1268, 1329, 1341, 1399, 1441, 1454, 1458, 1465, 1474, 1479, 1486, 1766, 3036, 3045, 3048, 3059, 3109, 3130, 3139, 3143, 3144, 3150, 3167
Zero-point energy: 97.6 kcal/mol
Entropy at 298.15 K (vibrations below 60 cm^-1 counted as 60): 417.5 J/(mol K)
Rotational constants (GHz): 2.754, 1.196, 1.085

## CC(C)CP(C)(C)=O, C6H15OP

Frequencies (harmonic, cm-1): 30, 95, 142, 172, 197, 222, 238, 248, 262, 282, 303, 356, 370, 421, 446, 681, 734, 742, 794, 841, 861, 881, 923, 937, 952, 978, 985, 1077, 1136, 1203, 1232, 1256, 1270, 1324, 1335, 1364, 1379, 1407, 1426, 1445, 1457, 1463, 1467, 1478, 1497, 1499, 1511, 1522, 3013, 3018, 3025, 3028, 3043, 3046, 3068, 3096, 3101, 3108, 3136, 3136, 3139, 3142, 3144
Zero-point energy: 127.4 kcal/mol
Entropy at 298.15 K (vibrations below 60 cm^-1 counted as 60): 425.8 J/(mol K)
Rotational constants (GHz): 2.679, 1.031, 0.958

## COCCP(C)(C)=O, C5H13O2P

Frequencies (harmonic, cm-1): 39, 82, 112, 169, 179, 203, 204, 233, 250, 293, 304, 349, 388, 536, 655, 726, 742, 764, 856, 872, 915, 957, 983, 1000, 1070, 1168, 1182, 1194, 1242, 1246, 1274, 1323, 1328, 1336, 1423, 1439, 1457, 1458, 1468, 1476, 1482, 1500, 1512, 1530, 2990, 3000, 3036, 3043, 3047, 3049, 3060, 3102, 3134, 3138, 3142, 3143, 3164
Zero-point energy: 112.9 kcal/mol
Entropy at 298.15 K (vibrations below 60 cm^-1 counted as 60): 426.2 J/(mol K)
Rotational constants (GHz): 3.113, 0.988, 0.945

## CP(C)(=O)CC(N)=O, C4H10NO2P

Frequencies (harmonic, cm-1): 57, 68, 155, 174, 198, 225, 247, 284, 339, 361, 434, 493, 540, 606, 685, 724, 752, 768, 798, 866, 885, 913, 934, 959, 1113, 1172, 1231, 1234, 1330, 1340, 1377, 1435, 1455, 1460, 1465, 1475, 1645, 1766, 3046, 3047, 3059, 3134, 3140, 3143, 3145, 3146, 3497, 3688
Zero-point energy: 91.5 kcal/mol
Entropy at 298.15 K (vibrations below 60 cm^-1 counted as 60): 408.6 J/(mol K)
Rotational constants (GHz): 2.906, 1.164, 1.082